**Calculated binding of pairs of molecules (isolated molecules, best geometry found, against the relaxed molecules far apart, machine-learned potential, ±0.4 kJ/mol)**

pair: interaction energy (kJ/mol) | closest contact
chloroform, ClC(Cl)Cl with ethylene glycol, OCCO: -25 | H···O 2.13 Å